## Geometry (calculated, isolated molecules, Å, at the energy minimum)

### C=C/C(=N/c1ccc(O)c(CCO)c1)c1nnn[nH]1, C12H13N5O2

Rotational constants (GHz): 0.608, 0.260, 0.217

32
C=C/C(=N/c1ccc(O)c(CCO)c1)c1nnn[nH]1 C12H13N5O2
N 0.049 0.482 -2.325
C 1.321 0.606 -2.248
H -2.773 0.708 2.635
H -2.234 -1.597 2.767
C 2.161 0.103 -1.133
N 3.414 0.466 -0.924
H 3.145 1.335 -3.196
H -2.175 -2.993 -0.336
H 0.402 1.729 -4.520
H 0.244 0.604 3.003
C -0.664 -0.099 -1.255
N 2.896 -0.996 0.606
C -0.781 0.566 3.377
H -1.035 -1.940 -2.289
C 2.074 1.277 -3.327
H -1.672 1.924 2.005
C 1.475 1.789 -4.403
H -0.517 1.635 -0.013
C -1.535 0.050 1.013
N 1.842 -0.804 -0.192
H -0.891 1.298 4.180
C -0.879 0.616 -0.079
O -1.079 -0.740 3.874
C -1.760 0.867 2.258
N 3.834 -0.225 0.161
C -1.170 -1.392 -1.367
H 2.054 2.269 -5.178
H -0.334 -1.075 4.375
H 0.971 -1.287 -0.032
C -1.973 -1.280 0.913
C -1.805 -1.980 -0.280
O -2.607 -1.917 1.931

### C=C/C(=N/c1ccc(P(C)C)nc1)c1cnc(SC(=O)OC)nn1, C15H16N5O2PS

Rotational constants (GHz): 0.303, 0.111, 0.086

40
C=C/C(=N/c1ccc(P(C)C)nc1)c1cnc(SC(=O)OC)nn1 C15H16N5O2PS
C -6.393 -2.105 2.610
C 3.671 1.336 0.035
C -0.653 1.081 0.809
C 3.596 -0.001 -0.358
H -6.833 -1.956 1.628
N 2.601 -0.452 -1.139
N 0.629 2.631 -1.572
H -6.852 -2.945 3.116
C 1.629 1.748 -1.133
H 2.972 -2.708 0.205
H 3.377 -2.145 1.844
H -3.600 3.907 -2.144
H 4.334 -2.271 -1.927
N -2.286 -0.712 -0.353
H -6.494 -1.197 3.196
H 4.372 -3.383 1.074
O -5.005 -2.456 2.478
C 3.786 -2.482 0.893
O -4.654 -0.473 1.459
H 5.873 -2.862 -1.247
C 5.254 -1.981 -1.421
C -1.065 1.217 -0.521
C -4.262 -1.523 1.883
S -2.579 -2.102 1.872
H 2.721 3.274 -0.096
C -0.610 2.369 -1.357
H 4.501 1.664 0.645
H 0.871 0.011 -2.157
C -1.917 -0.759 0.924
N -1.092 0.083 1.555
H -1.189 4.105 -2.473
C -1.609 3.290 -1.898
C 2.687 2.228 -0.369
H 0.030 1.788 1.262
C -2.928 3.179 -1.715
H 5.813 -1.291 -2.051
P 4.890 -1.191 0.195
H -3.368 2.366 -1.156
C 1.651 0.400 -1.512
N -1.866 0.317 -1.086

### C=C/C(=N\c1ccc(S(N)(=O)=O)c(SCCl)n1)[C@@]12CCCC[C@H]1N2, C15H19ClN4O2S2

Rotational constants (GHz): 0.371, 0.118, 0.104

43
C=C/C(=N\c1ccc(S(N)(=O)=O)c(SCCl)n1)[C@@]12CCCC[C@H]1N2 C15H19ClN4O2S2
C -0.014 0.090 3.686
H -1.246 2.232 -5.375
C 1.356 -0.625 3.368
H -0.858 -1.165 -1.178
C 2.139 0.498 -1.389
C -1.479 -1.869 2.586
H 3.024 -0.057 -1.115
N -0.360 1.760 -5.275
O 0.202 3.948 -4.240
H -0.462 -2.859 -1.801
C -2.682 2.095 -0.987
N 1.099 -0.019 0.745
H -0.079 -2.336 4.110
C 0.584 -2.270 -0.082
H 2.083 0.073 2.961
C 2.036 1.152 -2.601
H 0.104 1.165 3.557
N 0.928 -3.206 2.468
Cl -3.266 0.440 -1.330
O 1.996 2.462 -5.137
H -1.204 0.169 1.876
C 0.998 -1.717 2.382
C 1.048 0.554 -0.520
H 0.013 1.382 -6.132
S -1.645 2.788 -2.261
H 1.763 -1.061 4.281
H -3.552 2.740 -0.922
N -0.060 1.249 -0.792
H -1.691 -2.051 1.535
C -1.268 -0.328 2.842
H 2.838 1.131 -3.325
C -0.155 -2.414 3.029
C -0.154 1.883 -1.955
H -2.143 2.053 -0.048
H 1.486 -3.572 3.232
H -2.143 0.083 3.346
C 0.872 1.850 -2.908
H 1.081 -3.222 0.033
H -0.241 -0.070 4.742
C 0.888 -1.265 0.963
H -2.303 -2.267 3.176
S 0.750 2.650 -4.467
C -0.284 -2.076 -1.078

### C=CC(=O)[C@@]1(OC(N)=O)[C@@](N)(NC)[C@@]1(NC(C)=O)OCNN, C11H20N6O5

Rotational constants (GHz): 0.332, 0.275, 0.232

42
C=CC(=O)[C@@]1(OC(N)=O)[C@@](N)(NC)[C@@]1(NC(C)=O)OCNN C11H20N6O5
H -1.903 -1.956 -0.713
H 2.267 0.503 2.709
H 4.145 -1.416 -0.114
H 2.608 0.259 -0.620
H -0.827 1.053 -1.786
H -1.970 -3.043 3.062
O 0.879 1.678 -0.808
C 0.440 1.082 0.341
N 1.405 0.069 2.398
H -1.761 3.418 2.759
C 0.109 -0.433 0.303
C -1.678 2.025 1.112
C -0.940 -2.883 -2.344
H 0.420 2.305 -4.951
O -0.962 -0.791 1.139
C -2.351 2.612 2.327
C -0.793 -1.926 1.863
C 1.405 0.124 0.965
H 3.446 -1.605 1.490
O 1.064 -1.013 -1.793
H -0.536 2.799 -1.840
N -1.902 -2.156 2.603
O -2.280 1.719 0.102
H -3.331 2.980 2.045
O 0.205 -2.605 1.856
H -2.465 1.833 3.081
H 1.418 -0.897 2.702
N -0.322 1.865 1.246
H -2.734 -1.631 2.415
N -0.136 1.941 -4.192
N 0.734 1.737 -3.079
H 0.043 1.863 2.187
C 3.216 -1.378 0.450
H 2.539 -2.149 0.074
C -0.054 1.824 -1.875
H -0.550 1.066 -4.497
H 1.156 0.814 -3.105
N 2.669 -0.029 0.347
H -1.771 -3.523 -2.602
C -1.013 -2.033 -1.319
H -0.036 -2.946 -2.934
C 0.147 -1.155 -1.001